Dissociation curves (calculated, gas phase, molecules kept rigid in the shapes that they have in contact, zero with the same shapes far apart, ±0.1 kcal/mol):

CO[SiH2]C and pyrrole, c1cc[nH]c1, O···H:

distance (Å): interaction energy (kcal/mol)
1.54: -2.1
1.74: -5.8
1.94: -6.6
2.14: -6.2
2.34: -5.4
2.64: -4.1
2.94: -3.0
3.44: -1.8
3.94: -1.1
4.94: -0.5
5.94: -0.2
7.94: -0.1

CN(CCl)N=O and furan, c1ccoc1, C···C:

3.01: -2.4
3.21: -4.2
3.41: -4.6
3.61: -4.4
3.81: -3.9
4.11: -3.0
4.41: -2.3
4.91: -1.4
5.41: -0.9
6.41: -0.4
7.41: -0.2
9.41: -0.1

OC1C=CC=C1 and uracil, O=c1cc[nH]c(=O)[nH]1, H···O:

1.45: -3.6
1.65: -9.6
1.85: -10.9
2.05: -10.2
2.25: -8.8
2.55: -6.6
2.85: -4.7
3.35: -2.7
3.85: -1.5
4.85: -0.5
5.85: -0.2
7.85: 0.0